# Calculated reaction energies (gas phase, 298.15 K, ±0.7 kcal/mol)

reaction: ΔH (kcal/mol), ΔG (kcal/mol)
CC(C)CS(=O)(=O)NCCc1ccccc1 + chlorine (ClCl) → CC(C)C(Cl)S(=O)(=O)NCCc1ccccc1 + hydrogen chloride (Cl): -26.2, -25.3
CC(C)CS(=O)(=O)NCCl + methane (C) → propane (CCC) + CCS(=O)(=O)NCCl: 3.6, 1.5
CC(C)CS(=O)(=O)NCO + chlorine (ClCl) → CC(C)C(Cl)S(=O)(=O)NCO + hydrogen chloride (Cl): -24.1, -23.9
CC(C)CS(=O)(=O)NCS + methane (C) → isobutane (CC(C)C) + CS(=O)(=O)NCS: 2.7, 1.0
CC(C)CS(=O)(=O)NCS(C)(=O)=O + methane (C) → propane (CCC) + CCS(=O)(=O)NCS(C)(=O)=O: 3.5, 1.2
CC(C)CS(=O)(=O)NC[N+](=O)[O-] + 3 hydrogen ([H][H]) → CC(C)CS(=O)(=O)NCN + 2 water (O): -107.3, -103.9
CC(C)CS(=O)(=O)NCc1ccccc1 + chlorine (ClCl) → CC(C)CS(=O)(=O)NCc1cccc(Cl)c1 + hydrogen chloride (Cl): -29.0, -28.2
CCCNS(=O)(=O)CBr + ammonia (N) → CCCNS(=O)(=O)CN + hydrogen bromide (Br): -0.6, -0.4